Isomers (calculated, gas phase, 298.15 K):

**C14H11NO2 (±1.1 kJ/mol)**

| isomer | enthalpy above the lowest of these (kJ/mol) |
| --- | --- |
| N#Cc1ccc([C@H]2C=C[C@H](C(=O)O)C=C2)cc1 | 3.9 |
| N#Cc1ccc([C@H]2C=C[C@@H](C(=O)O)C=C2)cc1 | 0.0 |

**C17H25N5O2 (±1.4 kJ/mol)**

| isomer | enthalpy above the lowest of these (kJ/mol) |
| --- | --- |
| CN(C)[C@@H]1CCC[C@@H](C#C[C@@H]2CC[C@H](C=O)N2)[C@@H]1Oc1cnn[nH]1 | 22.3 |
| CN(C)[C@@H]1CCC[C@@H](C#C[C@@H]2CC[C@@H](C=O)N2)[C@H]1Oc1cnn[nH]1 | 16.5 |
| CN(C)[C@@H]1CCC[C@H](C#C[C@@H]2CC[C@@H](C=O)N2)[C@@H]1Oc1cnn[nH]1 | 0.8 |
| CN(C)[C@@H]1CCC[C@@H](C#C[C@H]2CC[C@H](C=O)N2)[C@H]1Oc1cnn[nH]1 | 0.0 |

**C8H5N5 (±2 kJ/mol)**

| isomer | enthalpy above the lowest of these (kJ/mol) |
| --- | --- |
| C(#Cc1cn[nH]n1)c1ccnnc1 | 325.9 |
| C(#Cc1nn[nH]n1)c1ccccn1 | 272.8 |
| c1nnnc2cc3cn[nH]c3cc12 | 178.7 |
| c1ccc2c(c1)nnc1n[nH]nc12 | 139.3 |
| c1ncc2cc3nn[nH]c3cc2n1 | 55.6 |
| c1ncc2ncc3cn[nH]c3c2n1 | 0.0 |

**C12H14O2 (±1 kJ/mol)**

| isomer | enthalpy above the lowest of these (kJ/mol) |
| --- | --- |
| CC(=O)/C=C\[C@@H](O)Cc1ccccc1 | 1.8 |
| CC(=O)/C=C/[C@@H](O)Cc1ccccc1 | 0.0 |